**Electron affinities of radicals, calculated (gas phase, 298.15 K, ±0.5 kcal/mol)**

| radical | anion | electron affinity (kcal/mol) |
| --- | --- | --- |
| CCc1ccnc(C([O])=O)c1 | CCc1ccnc(C(=O)[O-])c1 | 80.7 |